## Electron affinities of radicals, calculated (gas phase, 298.15 K, from a machine-learned potential, ±0.02 eV)

radical: anion; electron affinity (eV)
[O]P(=O)(O)Cc1ccc([N+](=O)[O-])cc1: O=[N+]([O-])c1ccc(CP(=O)([O-])O)cc1; 4.747
CSN1CCOC([NH])C1: CSN1CCOC([NH-])C1; 1.503